Conformers, computed (isolated molecules, atoms numbered as in the SMILES, hydrogens last, from a machine-learned potential, ±0.4 kJ/mol)

**CC(=O)[C@H]1CCN(F)C1**

conformer: shape, relative energy (kJ/mol)
1: C1-C2-C4-C5 89°, 0.0
2: C1-C2-C4-C5 165°, 1.5
3: C1-C2-C4-C5 53°, 6.7
4: C1-C2-C4-C5 -68°, 8.4
5: C1-C2-C4-C5 173°, 9.7

**FC(F)(F)O[C@H]1CCC[C@@H](S)[C@H]1Br**

1: F1-C2-O5-C6 57°; C2-O5-C6-C7 136°; C9-C10-S11-H22 66°; O5 on C6 equatorial; S11 on C10 equatorial; Br13 on C12 axial, 0.0
2: F1-C2-O5-C6 42°; C2-O5-C6-C7 63°; C9-C10-S11-H22 66°; O5 on C6 equatorial; S11 on C10 equatorial; Br13 on C12 axial, 4.7
3: F1-C2-O5-C6 56°; C2-O5-C6-C7 137°; C9-C10-S11-H22 -79°; O5 on C6 equatorial; S11 on C10 equatorial; Br13 on C12 axial, 5.9
4: F1-C2-O5-C6 58°; C2-O5-C6-C7 136°; C9-C10-S11-H22 -172°; O5 on C6 equatorial; S11 on C10 equatorial; Br13 on C12 axial, 7.8

**FC(F)(F)O[C@H]1CCC[C@@H](S)[C@@H]1Br**

1: F1-C2-O5-C6 -178°; C2-O5-C6-C7 100°; C9-C10-S11-H22 -178°; O5 on C6 equatorial; S11 on C10 equatorial; Br13 on C12 equatorial, 0.0
2: F1-C2-O5-C6 177°; C2-O5-C6-C7 136°; C9-C10-S11-H22 68°; O5 on C6 axial; S11 on C10 axial; Br13 on C12 axial, 2.8
3: F1-C2-O5-C6 -178°; C2-O5-C6-C7 100°; C9-C10-S11-H22 -32°; O5 on C6 equatorial; S11 on C10 equatorial; Br13 on C12 equatorial, 6.2
4: F1-C2-O5-C6 62°; C2-O5-C6-C7 99°; C9-C10-S11-H22 49°; O5 on C6 equatorial; S11 on C10 equatorial; Br13 on C12 equatorial, 6.6
5: F1-C2-O5-C6 57°; C2-O5-C6-C7 136°; C9-C10-S11-H22 -86°; O5 on C6 axial; S11 on C10 axial; Br13 on C12 axial, 6.9